**Computed bond lengths and angles (isolated molecules, atoms numbered as in the SMILES, hydrogens last)**

OB(O)c1ccnnc1:

bond: length (Å)
- O1-B2: 1.363
- B2-O3: 1.362
- B2-C4: 1.564
- C4:C5: 1.384
- C5:C6: 1.392
- C6:N7: 1.331
- N7:N8: 1.334
- N8:C9: 1.331
- C9:C4: 1.401
- O1-H10: 0.957
- O3-H11: 0.957
- C5-H12: 1.081
- C6-H13: 1.081
- C9-H14: 1.082

angle: value (degrees)
- O1-B2-O3: 125.3
- O1-B2-C4: 117.2
- O3-B2-C4: 117.5
- B2-C4-C5: 122.7
- B2-C4-C9: 122.0
- C5-C4-C9: 115.3
- C4-C5-C6: 117.8
- C5-C6-N7: 123.7
- C6-N7-N8: 119.2
- N7-N8-C9: 119.1
- N8-C9-C4: 124.8

OB(O)c1ccnnc1B(O)O:

bond: length (Å)
- O1-B2: 1.365
- B2-O3: 1.347
- B2-C4: 1.589
- C4:C5: 1.389
- C5:C6: 1.389
- C6:N7: 1.331
- N7:N8: 1.324
- N8:C9: 1.349
- C9-B10: 1.585
- B10-O11: 1.369
- B10-O12: 1.346
- C9:C4: 1.412
- O1-H13: 0.959
- O3-H14: 0.968
- C5-H15: 1.080
- C6-H16: 1.081
- O11-H17: 0.960
- O12-H18: 0.970

angle: value (degrees)
- O1-B2-O3: 118.6
- O1-B2-C4: 114.4
- O3-B2-C4: 127.0
- B2-C4-C5: 116.7
- B2-C4-C9: 128.4
- C5-C4-C9: 114.9
- C4-C5-C6: 119.4
- C5-C6-N7: 123.4
- C6-N7-N8: 118.1
- N7-N8-C9: 122.1
- N8-C9-B10: 107.7
- N8-C9-C4: 122.1
- B10-C9-C4: 130.2
- C9-B10-O11: 122.1